Conformers (computed, gas phase, atoms numbered as in the SMILES, hydrogens last, from a machine-learned potential, ±0.1 kcal/mol)

C#Cc1ccccc1OC(C)=O

{"conformer": "1", "shape": "C7-C8-O9-C10 -106°; C8-O9-C10-C11 -173°", "relative_energy_kcal_per_mol": 0.00}
{"conformer": "2", "shape": "C7-C8-O9-C10 -105°; C8-O9-C10-C11 6°", "relative_energy_kcal_per_mol": 3.59}

C=Cc1ccccc1C(=O)OC

{"conformer": "1", "shape": "C1-C2-C3-C4 -34°; C7-C8-C9-O10 161°; C8-C9-O11-C12 178°", "relative_energy_kcal_per_mol": 0.00}
{"conformer": "2", "shape": "C1-C2-C3-C4 37°; C7-C8-C9-O10 165°; C8-C9-O11-C12 179°", "relative_energy_kcal_per_mol": 0.17}
{"conformer": "3", "shape": "C1-C2-C3-C4 -36°; C7-C8-C9-O10 -21°; C8-C9-O11-C12 -179°", "relative_energy_kcal_per_mol": 0.81}
{"conformer": "4", "shape": "C1-C2-C3-C4 -25°; C7-C8-C9-O10 -73°; C8-C9-O11-C12 -6°", "relative_energy_kcal_per_mol": 7.74}

C=Cc1ccccc1C(F)(F)F

{"conformer": "1", "shape": "C1-C2-C3-C4 -31°; C7-C8-C9-F10 4°", "relative_energy_kcal_per_mol": 0.00}
{"conformer": "2", "shape": "C1-C2-C3-C4 -101°; C7-C8-C9-F10 -11°", "relative_energy_kcal_per_mol": 2.93}

C=Cc1ccccc1C=O

{"conformer": "1", "shape": "C1-C2-C3-C4 -33°; C7-C8-C9-O10 176°", "relative_energy_kcal_per_mol": 0.00}
{"conformer": "2", "shape": "C1-C2-C3-C4 -37°; C7-C8-C9-O10 -6°", "relative_energy_kcal_per_mol": 0.38}

C=Cc1ccccc1N

{"conformer": "1", "shape": "C1-C2-C3-C4 36°; C7-C8-N9-H17 -146°", "relative_energy_kcal_per_mol": 0.00}
{"conformer": "2", "shape": "C1-C2-C3-C4 -36°; C7-C8-N9-H17 -162°", "relative_energy_kcal_per_mol": 0.93}

C=Cc1ccccc1S(C)(=O)=O

{"conformer": "1", "shape": "C1-C2-C3-C4 -36°; C7-C8-S9-C10 110°", "relative_energy_kcal_per_mol": 0.00}
{"conformer": "2", "shape": "C1-C2-C3-C4 -131°; C7-C8-S9-C10 -121°", "relative_energy_kcal_per_mol": 3.39}
{"conformer": "3", "shape": "C1-C2-C3-C4 -30°; C7-C8-S9-C10 1°", "relative_energy_kcal_per_mol": 4.02}